Calculated geometry and vibrations of Cc1ccc(/N=C\c2cncnc2)c(N(C)[C@H]2CN2)c1, C15H17N5 (gas phase, Å, at the energy minimum):

37
Cc1ccc(/N=C\c2cncnc2)c(N(C)[C@H]2CN2)c1
H 1.427 -2.329 -2.040
C 1.572 -0.654 2.309
C 2.431 0.435 2.200
H -4.047 2.336 0.010
C -1.357 -1.937 1.340
H 1.927 1.175 -1.051
C 0.963 -0.436 -0.022
H 1.456 -1.176 3.250
C 0.174 0.007 -2.252
H -1.976 -0.282 -2.497
C 0.450 -2.246 -1.550
C 2.559 1.109 0.991
C 0.804 -1.066 1.229
H 2.996 0.760 3.062
C -3.295 -0.784 0.353
H -0.322 -2.548 -2.256
C 1.831 0.651 -0.109
N -2.384 1.679 1.030
H 1.087 0.034 -2.844
H 0.432 -2.916 -0.696
H 2.966 3.129 0.382
H -0.791 0.776 1.970
C -1.686 0.601 1.389
H -3.696 -1.755 0.083
H 3.858 2.609 1.813
N 0.181 -0.873 -1.122
N -0.101 -2.138 1.426
C -3.495 1.459 0.324
H 4.335 2.039 0.216
H -1.155 0.412 -3.988
C 3.480 2.288 0.845
N -0.488 1.295 -2.130
H -1.990 -2.815 1.464
N -4.005 0.279 -0.025
H -0.935 1.349 -1.220
C -2.088 -0.691 1.040
C -1.121 0.224 -2.925

Harmonic vibrations (cm^-1): 28, 32, 34, 56, 73, 87, 118, 135, 161, 165, 195, 220, 237, 265, 275, 327, 353, 364, 397, 404, 441, 450, 474, 498, 553, 582, 614, 629, 636, 705, 715, 739, 755, 782, 817, 835, 870, 886, 891, 907, 917, 959, 964, 968, 988, 996, 1019, 1022, 1037, 1059, 1065, 1106, 1122, 1129, 1146, 1155, 1167, 1181, 1196, 1198, 1213, 1227, 1248, 1259, 1261, 1299, 1310, 1315, 1352, 1375, 1410, 1417, 1418, 1442, 1447, 1466, 1469, 1495, 1504, 1505, 1507, 1515, 1539, 1598, 1620, 1624, 1654, 1690, 2990, 3040, 3076, 3090, 3100, 3105, 3128, 3130, 3148, 3157, 3179, 3190, 3192, 3197, 3197, 3228, 3504
Zero-point energy: 8.240 eV
Entropy at 298.15 K (vibrations below 60 cm^-1 counted as 60): 572.3 J/(mol K)
Rotational constants (GHz): 0.490, 0.306, 0.283